Enthalpies of homolysis (calculated, isolated molecules, 298.15 K, from a machine-learned potential, ±0.02 eV)

CC(=CP(C)C)S(C)=O:

| bond | radicals formed | enthalpy of homolysis (eV) |
| --- | --- | --- |
| C-C | methyl radical, [CH3] + CP(C)C=[C]S(C)=O | 4.299 |
| C-P | [CH]=C(C)S(C)=O + C[P]C | 3.679 |
| C-P | C[P]C=C(C)S(C)=O + methyl radical, [CH3] | 2.997 |
| C-S | C[C]=CP(C)C + C[S]=O | 2.653 |
| C-S | CC(=CP(C)C)[S]=O + methyl radical, [CH3] | 2.227 |
| C-H | [CH2]C(=CP(C)C)S(C)=O + hydrogen atom, [H] | 3.813 |
| C-H | CC(=[C]P(C)C)S(C)=O + hydrogen atom, [H] | 4.369 |
| C-H | [CH2]P(C)C=C(C)S(C)=O + hydrogen atom, [H] | 4.244 |
| C-H | [CH2]S(=O)C(C)=CP(C)C + hydrogen atom, [H] | 4.411 |

CC(=CP(C)C)c1cccs1:

| bond | radicals formed | enthalpy of homolysis (eV) |
| --- | --- | --- |
| C-C | methyl radical, [CH3] + CP(C)C=[C]c1cccs1 | 3.923 |
| C-P | [CH]=C(C)c1cccs1 + C[P]C | 3.743 |
| C-P | C[P]C=C(C)c1cccs1 + methyl radical, [CH3] | 2.905 |
| C-C | C[C]=CP(C)C + [c]1cccs1 | 5.110 |
| C-H | [CH2]C(=CP(C)C)c1cccs1 + hydrogen atom, [H] | 3.835 |
| C-H | CC(=[C]P(C)C)c1cccs1 + hydrogen atom, [H] | 4.392 |
| C-H | [CH2]P(C)C=C(C)c1cccs1 + hydrogen atom, [H] | 4.239 |
| C-H | CC(=CP(C)C)c1[c]ccs1 + hydrogen atom, [H] | 4.987 |
| C-H | CC(=CP(C)C)c1c[c]cs1 + hydrogen atom, [H] | 5.001 |
| C-H | CC(=CP(C)C)c1cc[c]s1 + hydrogen atom, [H] | 5.090 |

CC(=CS(C)=O)C(N)=O:

| bond | radicals formed | enthalpy of homolysis (eV) |
| --- | --- | --- |
| C-C | methyl radical, [CH3] + CS(=O)C=[C]C(N)=O | 4.283 |
| C-S | [CH]=C(C)C(N)=O + C[S]=O | 2.713 |
| C-S | CC(=C[S]=O)C(N)=O + methyl radical, [CH3] | 2.210 |
| C-C | C[C]=CS(C)=O + N[C]=O | 4.034 |
| C-N | CC([C]=O)=CS(C)=O + amino radical, [NH2] | 4.326 |
| C-H | [CH2]C(=CS(C)=O)C(N)=O + hydrogen atom, [H] | 3.831 |
| C-H | CC(=[C]S(C)=O)C(N)=O + hydrogen atom, [H] | 4.536 |
| C-H | [CH2]S(=O)C=C(C)C(N)=O + hydrogen atom, [H] | 4.428 |
| N-H | CC(=CS(C)=O)C([NH])=O + hydrogen atom, [H] | 4.880 |